Conformers of O=C[C@H]1CCC[C@@H](S(=O)(=O)NC2CCCCC2)CC1 (calculated, gas phase, atoms numbered as in the SMILES, hydrogens last, ±0.004 eV)

conformer	shape	ΔE (eV)
1	O1-C2-C3-C4 -2°; C6-C7-S8-O9 -51°; C7-S8-N11-C12 110°; S8-N11-C12-C13 84°; N11 on C12 equatorial	0.000
2	O1-C2-C3-C4 -1°; C6-C7-S8-O9 70°; C7-S8-N11-C12 103°; S8-N11-C12-C13 165°; N11 on C12 equatorial	0.015
3	O1-C2-C3-C4 117°; C6-C7-S8-O9 68°; C7-S8-N11-C12 -109°; S8-N11-C12-C13 154°; N11 on C12 equatorial	0.042
4	O1-C2-C3-C4 118°; C6-C7-S8-O9 69°; C7-S8-N11-C12 103°; S8-N11-C12-C13 165°; N11 on C12 equatorial	0.046
5	O1-C2-C3-C4 5°; C6-C7-S8-O9 -176°; C7-S8-N11-C12 114°; S8-N11-C12-C13 -153°; N11 on C12 equatorial	0.058